## Computed effects of one substituent (gas phase, 298.15 K, ±0.4 kcal/mol)

### Addition of methanol to the carbonyl group with CO

substituent: molecule | product | reaction enthalpy (kcal/mol)
H: O=C1CCC1 | COC1(O)CCC1 | -8.9
hydroxy: O=C1CCC1O | COC1(O)CCC1O | -12.4
difluoromethyl: O=C1CCC1C(F)F | COC1(O)CCC1C(F)F | -10.6
aminomethyl: NCC1CCC1=O | COC1(O)CCC1CN | -10.1
4-cyanophenyl: N#Cc1ccc(C2CCC2=O)cc1 | COC1(O)CCC1c1ccc(C#N)cc1 | -11.0
fluoromethyl: O=C1CCC1CF | COC1(O)CCC1CF | -10.0
methylthio: CSC1CCC1=O | COC1(O)CCC1SC | -11.9
acetamido: CC(=O)NC1CCC1=O | COC1(O)CCC1NC(C)=O | -13.4
ethyl: CCC1CCC1=O | CCC1CCC1(O)OC | -9.2
4-nitrophenyl: O=C1CCC1c1ccc([N+](=O)[O-])cc1 | COC1(O)CCC1c1ccc([N+](=O)[O-])cc1 | -11.0
fluoro: O=C1CCC1F | COC1(O)CCC1F | -11.3
methyl: CC1CCC1=O | COC1(O)CCC1C | -9.4

### Bond dissociation enthalpy

substituent: molecule | product | bond dissociation enthalpy (kcal/mol)
methylsulfonyl: CS(=O)(=O)c1cccc2cc(C(N)=O)[nH]c12 | CS(=O)(=O)c1cc[c]c2cc(C(N)=O)[nH]c12 + [H] | 113.3
chloro: NC(=O)c1cc2cccc(Cl)c2[nH]1 | NC(=O)c1cc2[c]ccc(Cl)c2[nH]1 + [H] | 113.8
methoxycarbonyl: COC(=O)c1cccc2cc(C(N)=O)[nH]c12 | COC(=O)c1cc[c]c2cc(C(N)=O)[nH]c12 + [H] | 113.1
acetamido: CC(=O)Nc1cccc2cc(C(N)=O)[nH]c12 | CC(=O)Nc1cc[c]c2cc(C(N)=O)[nH]c12 + [H] | 113.8
dimethylamino: CN(C)c1cccc2cc(C(N)=O)[nH]c12 | CN(C)c1cc[c]c2cc(C(N)=O)[nH]c12 + [H] | 113.8
amino: NC(=O)c1cc2cccc(N)c2[nH]1 | NC(=O)c1cc2[c]ccc(N)c2[nH]1 + [H] | 114.0
acetoxy: CC(=O)Oc1cccc2cc(C(N)=O)[nH]c12 | CC(=O)Oc1cc[c]c2cc(C(N)=O)[nH]c12 + [H] | 113.9
methoxy: COc1cccc2cc(C(N)=O)[nH]c12 | COc1cc[c]c2cc(C(N)=O)[nH]c12 + [H] | 114.1
methyl: Cc1cccc2cc(C(N)=O)[nH]c12 | Cc1cc[c]c2cc(C(N)=O)[nH]c12 + [H] | 113.4
hydroxymethyl: NC(=O)c1cc2cccc(CO)c2[nH]1 | NC(=O)c1cc2[c]ccc(CO)c2[nH]1 + [H] | 113.3
phenyl: NC(=O)c1cc2cccc(-c3ccccc3)c2[nH]1 | NC(=O)c1cc2[c]ccc(-c3ccccc3)c2[nH]1 + [H] | 113.4
nitro: NC(=O)c1cc2cccc([N+](=O)[O-])c2[nH]1 | NC(=O)c1cc2[c]ccc([N+](=O)[O-])c2[nH]1 + [H] | 113.6

vinyl: C=CCOO | C=CCO[O] + [H] | 85.9
4-aminophenyl: Nc1ccc(COO)cc1 | Nc1ccc(CO[O])cc1 + [H] | 85.9
trimethylsilyl: C[Si](C)(C)COO | C[Si](C)(C)CO[O] + [H] | 85.4
4-pyridyl: OOCc1ccncc1 | [O]OCc1ccncc1 + [H] | 86.8
methoxycarbonyl: COC(=O)COO | COC(=O)CO[O] + [H] | 90.4
cyanomethyl: N#CCCOO | N#CCCO[O] + [H] | 87.0
propynyl: CC#CCOO | CC#CCO[O] + [H] | 86.7
chloro: OOCCl | [O]OCCl + [H] | 90.6
4-fluorophenyl: OOCc1ccc(F)cc1 | [O]OCc1ccc(F)cc1 + [H] | 86.3
bromo: OOCBr | [O]OCBr + [H] | 90.8
ethynyl: C#CCOO | C#CCO[O] + [H] | 87.3
methoxy: COCOO | COCO[O] + [H] | 88.1